# Enthalpies of isomers (computed, isolated molecules, 298.15 K)

## C9H10N2O (±0.5 kcal/mol)

isomer	enthalpy above the lowest of these (kcal/mol)
Nc1c[nH]c2cc(CO)ccc12	0.0
CNc1cc2conc2cc1C	35.7
CNC#CCOc1ccccn1	54.5

## C9H14BF3O7 (±0.3 kcal/mol)

isomer	enthalpy above the lowest of these (kcal/mol)
C=C[C@]1([C@H](CO)B(O)O)OCO[C@@]1(CO)OC(F)(F)F	0.0
C=C[C@]1([C@@H](CO)B(O)O)OCO[C@@]1(CO)OC(F)(F)F	3.8
C=C[C@]1([C@@H](CO)B(O)O)OCO[C@]1(CO)OC(F)(F)F	4.8
C=C[C@]1([C@H](CO)B(O)O)OCO[C@]1(CO)OC(F)(F)F	7.4

## C11H18NO2P (±0.7 kcal/mol)

isomer	enthalpy above the lowest of these (kcal/mol)
COc1ccc(C[C@](N)(O)P(C)C)cc1	0.0
CP(C)[C@]12COCC[C@@]1(C#N)CCCO2	12.9

## C16H22O2 (±0.3 kcal/mol)

isomer	enthalpy above the lowest of these (kcal/mol)
C=C[C@H](COC)C[C@@H](C=C)c1ccc(OC)cc1	0.0
C=C[C@H](COC)C[C@H](C=C)c1ccc(OC)cc1	0.6

## C18H31NO2 (±0.3 kcal/mol)

isomer	enthalpy above the lowest of these (kcal/mol)
O=C(O[C@H]1CC[C@@H]2CCCC[C@@H]2CNC1)C1CCCCC1	0.0
O=C(O[C@H]1CC[C@H]2CCCC[C@@H]2CNC1)C1CCCCC1	1.9

## C8H13FO (±0.2 kcal/mol)

isomer	enthalpy above the lowest of these (kcal/mol)
CC(C)[C@H]1CC[C@H](F)C1=O	0.0
CC(C)[C@H]1CC[C@@H](F)C1=O	0.2

## C9H18N2O (±0.2 kcal/mol)

isomer	enthalpy above the lowest of these (kcal/mol)
CC(=O)N[C@H]1CC[C@@H](N(C)C)C1	0.0
CC(=O)N[C@H]1CC[C@H](N(C)C)C1	0.6

## C13H11F2N5O2S (±0.3 kcal/mol)

isomer	enthalpy above the lowest of these (kcal/mol)
CC(=O)Nc1nc(/N=C(\O)c2ccc(S)cn2)ncc1C(F)F	0.0
CC(=O)Nc1nc(/N=C(/O)c2ccc(S)cn2)ncc1C(F)F	5.5